Calculated bonds broken and formed (gas phase, 298.15 K, bond dissociation enthalpies in kJ/mol, from a machine-learned potential, ±2 kJ/mol):

CC(C)c1cc(C(C)(C)C)n[nH]1 + methane, C → neopentane, CC(C)(C)C + CC(C)c1ccn[nH]1: ΔH 22.8 kJ/mol
  broken: C-C in CC(C)c1cc(C(C)(C)C)n[nH]1 440.0, C-H in methane, C 438.0
  formed: C-C in neopentane, CC(C)(C)C 366.4, C-H in CC(C)c1ccn[nH]1 488.8

CC(=O)CC(=O)N(C)COC(C)=O + chlorine, ClCl → CC(=O)CC(=O)N(C)COC(=O)CCl + hydrogen chloride, Cl: ΔH -94.1 kJ/mol
  broken: C-H in CC(=O)CC(=O)N(C)COC(C)=O 412.7, Cl-Cl in chlorine, ClCl 242.0
  formed: C-Cl in CC(=O)CC(=O)N(C)COC(=O)CCl 317.7, H-Cl in hydrogen chloride, Cl 431.1